## Conformers, calculated (isolated molecules, atoms numbered as in the SMILES, hydrogens last, ±0.4 kJ/mol)

### C[S@](=O)[C@@H]1C=C[C@H](Cc2ccccc2)C=C1

| conformer | shape | ΔE (kJ/mol) |
| --- | --- | --- |
| 1 | C1-S2-C4-C5 57°; C6-C7-C8-C9 -64°; C7-C8-C9-C10 -90° | 0.0 |
| 2 | C1-S2-C4-C5 60°; C6-C7-C8-C9 173°; C7-C8-C9-C10 -74° | 5.2 |
| 3 | C1-S2-C4-C5 59°; C6-C7-C8-C9 62°; C7-C8-C9-C10 -102° | 5.4 |
| 4 | C1-S2-C4-C5 -63°; C6-C7-C8-C9 -62°; C7-C8-C9-C10 91° | 6.1 |

### C[S@](=O)[C@@H]1C=C[C@@H](Cc2ccccc2)C=C1

| conformer | shape | ΔE (kJ/mol) |
| --- | --- | --- |
| 1 | C1-S2-C4-C5 59°; C6-C7-C8-C9 -174°; C7-C8-C9-C10 75° | 0.0 |
| 2 | C1-S2-C4-C5 56°; C6-C7-C8-C9 -62°; C7-C8-C9-C10 -78° | 0.4 |
| 3 | C1-S2-C4-C5 58°; C6-C7-C8-C9 -62°; C7-C8-C9-C10 -73° | 0.6 |
| 4 | C1-S2-C4-C5 59°; C6-C7-C8-C9 64°; C7-C8-C9-C10 91° | 1.6 |